# Reaction enthalpies from bond strengths, computed (isolated molecules, 298.15 K, bond dissociation enthalpies in kJ/mol, from a machine-learned potential, ±2 kJ/mol)

CCC=CC(=O)CC(F)(F)F + hydrogen fluoride, F → CCF + C=CC(=O)CC(F)(F)F: ΔH 59.3 kJ/mol
  broken: C-C in CCC=CC(=O)CC(F)(F)F 425.0, F-H in hydrogen fluoride, F 570.3
  formed: C-F in CCF 473.2, C-H in C=CC(=O)CC(F)(F)F 462.8

C=CCCC(C)CO + hydrogen sulfide, S → C=CS + CCC(C)CO: ΔH 16.4 kJ/mol
  broken: C-C in C=CCCC(C)CO 420.0, S-H in hydrogen sulfide, S 380.5
  formed: C-S in C=CS 360.7, C-H in CCC(C)CO 423.4